# Calculated conformers (isolated molecules, atoms numbered as in the SMILES, hydrogens last, from a machine-learned potential, ±0.1 kcal/mol)

## C[C@@H](CC1CC1)OC(=O)CBr

conformer	shape	ΔE (kcal/mol)
1	C1-C2-C3-C4 -174°; C2-C3-C4-C5 -157°; C1-C2-O7-C8 85°; C2-O7-C8-O9 -2°; O7-C8-C10-Br11 -80°	0.00
2	C1-C2-C3-C4 -174°; C2-C3-C4-C5 -158°; C1-C2-O7-C8 84°; C2-O7-C8-O9 4°; O7-C8-C10-Br11 82°	0.17
3	C1-C2-C3-C4 -64°; C2-C3-C4-C5 -147°; C1-C2-O7-C8 81°; C2-O7-C8-O9 5°; O7-C8-C10-Br11 85°	0.27
4	C1-C2-C3-C4 -67°; C2-C3-C4-C5 -149°; C1-C2-O7-C8 83°; C2-O7-C8-O9 -3°; O7-C8-C10-Br11 -77°	0.36
5	C1-C2-C3-C4 -66°; C2-C3-C4-C5 91°; C1-C2-O7-C8 80°; C2-O7-C8-O9 5°; O7-C8-C10-Br11 83°	0.38

## C[C@@H](CC1CC1)OC(=O)CC(F)F

conformer	shape	ΔE (kcal/mol)
1	C1-C2-C3-C4 -177°; C2-C3-C4-C5 82°; C1-C2-O7-C8 83°; C2-O7-C8-O9 1°; O7-C8-C10-C11 -148°	0.00
2	C1-C2-C3-C4 -178°; C2-C3-C4-C5 83°; C1-C2-O7-C8 85°; C2-O7-C8-O9 -3°; O7-C8-C10-C11 -41°	0.26
3	C1-C2-C3-C4 -173°; C2-C3-C4-C5 -157°; C1-C2-O7-C8 86°; C2-O7-C8-O9 0°; O7-C8-C10-C11 150°	0.40
4	C1-C2-C3-C4 -69°; C2-C3-C4-C5 161°; C1-C2-O7-C8 155°; C2-O7-C8-O9 -1°; O7-C8-C10-C11 150°	0.58
5	C1-C2-C3-C4 61°; C2-C3-C4-C5 157°; C1-C2-O7-C8 159°; C2-O7-C8-O9 -2°; O7-C8-C10-C11 149°	1.01